Vibrations (computed, isolated molecules, harmonic)

**C=Cc1conc1S(=O)(=O)Nc1nnon1, C6H5N5O4S**

Frequencies (harmonic, cm-1): 23, 28, 31, 57, 123, 146, 148, 208, 240, 287, 300, 332, 350, 398, 411, 473, 498, 561, 593, 638, 643, 648, 673, 739, 750, 775, 809, 850, 902, 929, 945, 949, 969, 1005, 1045, 1054, 1108, 1150, 1169, 1226, 1263, 1267, 1341, 1402, 1421, 1449, 1454, 1475, 1520, 1605, 1643, 1704, 3165, 3177, 3268, 3272, 3596
Zero-point energy: 83.2 kcal/mol
Entropy at 298.15 K (vibrations below 60 cm^-1 counted as 60): 495.4 J/(mol K)
Rotational constants (GHz): 0.895, 0.367, 0.309

**c1coc(-c2nccc(-c3ccncc3)n2)c1, C13H9N3O**

Frequencies (harmonic, cm-1): 31, 50, 73, 98, 104, 175, 229, 263, 286, 356, 384, 401, 438, 491, 533, 608, 630, 634, 675, 709, 714, 756, 764, 808, 816, 831, 848, 867, 894, 896, 900, 941, 985, 1002, 1005, 1009, 1010, 1027, 1083, 1090, 1100, 1112, 1128, 1152, 1207, 1225, 1241, 1252, 1260, 1319, 1345, 1362, 1409, 1429, 1443, 1479, 1530, 1535, 1588, 1612, 1622, 1635, 1648, 3175, 3178, 3179, 3202, 3219, 3225, 3263, 3281, 3291
Zero-point energy: 123.0 kcal/mol
Entropy at 298.15 K (vibrations below 60 cm^-1 counted as 60): 472.5 J/(mol K)
Rotational constants (GHz): 1.090, 0.260, 0.211

**O[C@@H](c1ccc(C(F)F)[nH]1)[C@H]1CCCCSC1, C12H17F2NOS**

Frequencies (harmonic, cm-1): 18, 30, 44, 67, 87, 113, 127, 161, 205, 237, 246, 260, 297, 313, 330, 374, 391, 422, 438, 465, 502, 536, 590, 594, 643, 651, 668, 703, 717, 756, 779, 792, 812, 823, 854, 862, 894, 921, 961, 996, 1010, 1016, 1029, 1052, 1060, 1069, 1102, 1109, 1117, 1135, 1172, 1200, 1214, 1229, 1246, 1258, 1268, 1296, 1310, 1314, 1330, 1332, 1350, 1363, 1371, 1385, 1396, 1398, 1410, 1426, 1461, 1467, 1472, 1484, 1486, 1499, 1504, 1561, 1631, 2994, 3014, 3022, 3024, 3036, 3043, 3048, 3070, 3077, 3088, 3098, 3101, 3119, 3242, 3256, 3655, 3712
Zero-point energy: 177.0 kcal/mol
Entropy at 298.15 K (vibrations below 60 cm^-1 counted as 60): 540.8 J/(mol K)
Rotational constants (GHz): 0.859, 0.196, 0.188